A relaxed molecule, computed positions (Å). Atoms in the order of the SMILES, hydrogens last

C=C/C=C(/C)C(=O)C(=O)O

Double bonds: C1=C2, C3=C4, C6=O7, C8=O9

Angles: C1–C2–C3 121°, C2–C3–C4 129°, C3–C4–C5 121°, C3–C4–C6 120°, C5–C4–C6 119°, C4–C6–O7 125°, C4–C6–C8 120°, O7–C6–C8 116°, C6–C8–O9 125°, C6–C8–O10 112°, O9–C8–O10 124°

C3=C4 Z: C2 and C6 on the same side

atom x y z
C1 -1.324 -2.767 1.325
C2 -0.508 -1.769 0.956
C3 -0.932 -0.779 -0.014
C4 -0.252 0.291 -0.489
C5 -0.903 1.242 -1.457
C6 1.136 0.539 -0.058
O7 1.928 -0.328 0.271
C8 1.670 1.990 0.010
O9 1.007 2.970 -0.183
O10 2.959 2.024 0.339
H11 -2.313 -2.868 0.899
H12 -1.016 -3.502 2.053
H13 0.483 -1.694 1.377
H14 -1.950 -0.898 -0.373
H15 -1.173 2.178 -0.975
H16 -1.799 0.779 -1.868
H17 -0.237 1.491 -2.282
H18 3.225 1.097 0.468